## Conformers, computed (gas phase, atoms numbered as in the SMILES, hydrogens last, ±0.1 kcal/mol)

### NC(=O)[C@H]1CCSC[C@H](N)[C@H](C(=O)[C@@H]2C[C@@H](NO)C[C@H]2N)C1

| conformer | shape | ΔE (kcal/mol) |
| --- | --- | --- |
| 1 | H23-N1-C2-O3 -9°; N1-C2-C4-C5 165°; C8-C9-N10-H33 71°; C9-C11-C12-O13 -113°; C11-C12-C14-C15 -154°; hydrogen bond N17-H···N21 2.29 Å | 0.00 |
| 2 | H23-N1-C2-O3 -173°; N1-C2-C4-C5 156°; C8-C9-N10-H33 169°; C9-C11-C12-O13 -34°; C11-C12-C14-C15 -82°; hydrogen bond N10-H···O13 2.27 Å | 1.33 |
| 3 | H23-N1-C2-O3 -9°; N1-C2-C4-C5 159°; C8-C9-N10-H33 169°; C9-C11-C12-O13 -35°; C11-C12-C14-C15 -146°; hydrogen bond N10-H···O13 2.26 Å | 1.59 |
| 4 | H23-N1-C2-O3 8°; N1-C2-C4-C5 124°; C8-C9-N10-H33 164°; C9-C11-C12-O13 -21°; C11-C12-C14-C15 -83° | 4.39 |
| 5 | H23-N1-C2-O3 -177°; N1-C2-C4-C5 117°; C8-C9-N10-H33 -60°; C9-C11-C12-O13 -51°; C11-C12-C14-C15 -70° | 4.52 |

### NC(=O)[C@H]1CCSC[C@H](N)[C@@H](C(=O)[C@H]2C[C@@H](NO)C[C@H]2N)C1

| conformer | shape | ΔE (kcal/mol) |
| --- | --- | --- |
| 1 | H23-N1-C2-O3 3°; N1-C2-C4-C5 99°; C8-C9-N10-H33 -173°; C9-C11-C12-O13 -137°; C11-C12-C14-C15 150°; hydrogen bond N10-H···N21 2.17 Å | 0.00 |
| 2 | H23-N1-C2-O3 6°; N1-C2-C4-C5 150°; C8-C9-N10-H33 101°; C9-C11-C12-O13 9°; C11-C12-C14-C15 127° | 2.45 |
| 3 | H23-N1-C2-O3 -10°; N1-C2-C4-C5 156°; C8-C9-N10-H33 58°; C9-C11-C12-O13 72°; C11-C12-C14-C15 22°; hydrogen bond N10-H···N21 2.25 Å | 2.73 |
| 4 | H23-N1-C2-O3 -166°; N1-C2-C4-C5 -174°; C8-C9-N10-H33 41°; C9-C11-C12-O13 87°; C11-C12-C14-C15 163°; hydrogen bond N1-H···N21 2.23 Å; hydrogen bond O18-H···O13 2.05 Å | 3.49 |
| 5 | H23-N1-C2-O3 4°; N1-C2-C4-C5 77°; C8-C9-N10-H33 -60°; C9-C11-C12-O13 39°; C11-C12-C14-C15 -26°; hydrogen bond N21-H···O18 2.22 Å | 3.73 |

### NC(=O)[C@H]1CCSCC[C@H](CB(O)O)C1

| conformer | shape | ΔE (kcal/mol) |
| --- | --- | --- |
| 1 | H16-N1-C2-O3 -11°; N1-C2-C4-C5 131°; C9-C10-C11-B12 167°; C10-C11-B12-O13 83°; C11-B12-O13-H30 -178° | 0.00 |
| 2 | H16-N1-C2-O3 15°; N1-C2-C4-C5 139°; C9-C10-C11-B12 163°; C10-C11-B12-O13 -85°; C11-B12-O13-H30 -3° | 2.02 |
| 3 | H16-N1-C2-O3 -1°; N1-C2-C4-C5 153°; C9-C10-C11-B12 168°; C10-C11-B12-O13 -35°; C11-B12-O13-H30 2° | 2.27 |
| 4 | H16-N1-C2-O3 8°; N1-C2-C4-C5 -39°; C9-C10-C11-B12 170°; C10-C11-B12-O13 -88°; C11-B12-O13-H30 -5° | 3.01 |
| 5 | H16-N1-C2-O3 -172°; N1-C2-C4-C5 144°; C9-C10-C11-B12 -63°; C10-C11-B12-O13 165°; C11-B12-O13-H30 178° | 3.48 |

### NC(=O)[C@H]1CCSCC[C@@H](CB(O)O)C1

| conformer | shape | ΔE (kcal/mol) |
| --- | --- | --- |
| 1 | H16-N1-C2-O3 -9°; N1-C2-C4-C5 175°; C9-C10-C11-B12 -161°; C10-C11-B12-O13 -162°; C11-B12-O13-H30 3°; hydrogen bond N1-H···O14 2.08 Å | 0.00 |
| 2 | H16-N1-C2-O3 -2°; N1-C2-C4-C5 34°; C9-C10-C11-B12 -165°; C10-C11-B12-O13 -179°; C11-B12-O13-H30 1°; hydrogen bond O14-H···O3 1.99 Å | 0.34 |
| 3 | H16-N1-C2-O3 3°; N1-C2-C4-C5 83°; C9-C10-C11-B12 -65°; C10-C11-B12-O13 -26°; C11-B12-O13-H30 1° | 3.19 |
| 4 | H16-N1-C2-O3 -10°; N1-C2-C4-C5 171°; C9-C10-C11-B12 -168°; C10-C11-B12-O13 -123°; C11-B12-O13-H30 0°; hydrogen bond N1-H···O14 2.23 Å | 3.94 |
| 5 | H16-N1-C2-O3 171°; N1-C2-C4-C5 156°; C9-C10-C11-B12 69°; C10-C11-B12-O13 96°; C11-B12-O13-H30 -1° | 3.95 |

### NC(=O)[C@H]1CCc2ccccc21

| conformer | shape | ΔE (kcal/mol) |
| --- | --- | --- |
| 1 | H13-N1-C2-O3 2°; N1-C2-C4-C5 -116° | 0.00 |
| 2 | H13-N1-C2-O3 172°; N1-C2-C4-C5 -87° | 0.54 |
| 3 | H13-N1-C2-O3 171°; N1-C2-C4-C5 152° | 1.11 |
| 4 | H13-N1-C2-O3 169°; N1-C2-C4-C5 74° | 2.22 |

### NC(=O)[C@H]1CCc2cncc(/C=C\[C@H]3CNc4ccoc43)c2NC1

| conformer | shape | ΔE (kcal/mol) |
| --- | --- | --- |
| 1 | H25-N1-C2-O3 -165°; N1-C2-C4-C5 -112°; C10-C11-C12-C13 -116°; C12-C13-C14-C15 124° | 0.00 |
| 2 | H25-N1-C2-O3 178°; N1-C2-C4-C5 104°; C10-C11-C12-C13 -59°; C12-C13-C14-C15 122° | 2.59 |
| 3 | H25-N1-C2-O3 179°; N1-C2-C4-C5 99°; C10-C11-C12-C13 55°; C12-C13-C14-C15 137° | 2.77 |
| 4 | H25-N1-C2-O3 -171°; N1-C2-C4-C5 -81°; C10-C11-C12-C13 -116°; C12-C13-C14-C15 40° | 3.82 |
| 5 | H25-N1-C2-O3 -10°; N1-C2-C4-C5 -69°; C10-C11-C12-C13 -94°; C12-C13-C14-C15 140° | 3.89 |